# Proton affinities, computed (isolated molecules, 298.15 K, machine-learned potential, ±0.5 kcal/mol)

## Cc1cc(C#N)co1

{"ion_formed": "Cc1cc(C#[NH+])co1", "atom": "N", "proton_affinity_kcal_per_mol": 194.2}

## Cc1cc(C(=O)O)co1

{"ion_formed": "Cc1cc(C(O)=[OH+])co1", "atom": "O", "proton_affinity_kcal_per_mol": 198.7}